Computed positions (Å), relaxed molecules. Atoms in the order of the SMILES, hydrogens last

Brc1cccc(C2CCC2)c1

{"atoms": ["Br", "C", "C", "C", "C", "C", "C", "C", "C", "C", "C", "H", "H", "H", "H", "H", "H", "H", "H", "H", "H", "H"],
 "positions": [[4.225, 0.03, -0.198], [2.492, -0.55, -0.687], [2.357, -1.528, -1.664], [1.078, -1.942, -2.011], [-0.036, -1.382, -1.394], [0.104, -0.4, -0.414], [-1.096, 0.199, 0.249], [-1.209, 0.205, 1.795], [-1.92, 1.571, 1.69], [-1.272, 1.739, 0.3], [1.392, 0.015, -0.063], [3.231, -1.954, -2.134], [0.952, -2.704, -2.767], [-1.028, -1.711, -1.673], [-1.999, -0.247, -0.172], [-0.224, 0.312, 2.248], [-1.73, -0.626, 2.265], [-1.704, 2.318, 2.448], [-2.999, 1.446, 1.607], [-1.849, 2.205, -0.496], [-0.304, 2.232, 0.376], [1.539, 0.773, 0.693]]}

C=CO[C@@H](/C=C/COC)OC

{"atoms": ["C", "C", "O", "C", "C", "C", "C", "O", "C", "O", "C", "H", "H", "H", "H", "H", "H", "H", "H", "H", "H", "H", "H", "H", "H"],
 "positions": [[1.189, 3.045, 0.084], [0.533, 1.94, -0.256], [0.772, 1.309, -1.444], [0.075, 0.075, -1.612], [0.505, -0.92, -0.579], [-0.319, -1.614, 0.202], [0.157, -2.595, 1.229], [-0.274, -2.26, 2.534], [0.379, -1.113, 3.034], [-1.3, 0.244, -1.558], [-1.794, 1.061, -2.609], [1.943, 3.472, -0.559], [0.959, 3.527, 1.021], [-0.235, 1.496, 0.363], [0.384, -0.241, -2.613], [1.579, -1.044, -0.496], [-1.389, -1.47, 0.119], [-0.263, -3.581, 1.03], [1.251, -2.673, 1.198], [0.165, -0.226, 2.432], [0.019, -0.957, 4.046], [1.464, -1.261, 3.056], [-1.516, 0.645, -3.581], [-1.408, 2.076, -2.53], [-2.874, 1.07, -2.514]]}

COCOS(=O)(=O)OC

{"atoms": ["C", "O", "C", "O", "S", "O", "O", "O", "C", "H", "H", "H", "H", "H", "H", "H", "H"],
 "positions": [[-1.108, 2.084, 1.697], [-0.498, 0.808, 1.859], [-0.861, -0.087, 0.899], [-0.229, 0.324, -0.36], [-0.266, -0.727, -1.521], [0.223, -0.053, -2.662], [-1.507, -1.405, -1.507], [0.785, -1.786, -1.036], [2.166, -1.365, -1.068], [-0.727, 2.585, 0.81], [-0.858, 2.66, 2.581], [-2.192, 1.979, 1.621], [-0.476, -1.064, 1.174], [-1.936, -0.111, 0.714], [2.725, -2.201, -0.664], [2.299, -0.483, -0.447], [2.461, -1.158, -2.092]]}

N#CC/C=N\OC(=O)CC1CCC1

{"atoms": ["N", "C", "C", "C", "N", "O", "C", "O", "C", "C", "C", "C", "C", "H", "H", "H", "H", "H", "H", "H", "H", "H", "H", "H", "H"],
 "positions": [[-1.251, -2.739, -6.021], [-0.739, -2.362, -5.056], [-0.122, -1.865, -3.828], [-1.032, -0.916, -3.098], [-0.746, -0.347, -1.994], [0.541, -0.738, -1.586], [0.935, -0.193, -0.374], [2.037, -0.47, -0.009], [-0.047, 0.675, 0.359], [0.505, 1.126, 1.69], [0.683, 0.086, 2.818], [0.206, 1.163, 3.818], [-0.436, 1.913, 2.631], [0.818, -1.368, -4.065], [0.131, -2.704, -3.181], [-2.006, -0.673, -3.497], [-0.974, 0.113, 0.491], [-0.308, 1.52, -0.281], [1.438, 1.671, 1.546], [-0.054, -0.713, 2.722], [1.669, -0.35, 2.95], [-0.444, 0.85, 4.633], [1.047, 1.719, 4.229], [-1.471, 1.603, 2.486], [-0.384, 2.999, 2.615]]}

O=C(CB(O)O)SCBr

{"atoms": ["O", "C", "C", "B", "O", "O", "S", "C", "Br", "H", "H", "H", "H", "H", "H"],
 "positions": [[0.095, 1.008, 0.903], [0.096, 0.522, -0.207], [-1.067, -0.22, -0.788], [-1.709, -1.254, 0.237], [-2.392, -2.304, -0.288], [-1.622, -1.096, 1.578], [1.5, 0.631, -1.287], [2.619, 1.502, -0.208], [3.617, 0.335, 0.982], [-1.838, 0.529, -0.996], [-0.812, -0.69, -1.737], [-2.774, -2.856, 0.399], [-1.108, -0.312, 1.807], [3.343, 2.028, -0.817], [2.052, 2.177, 0.424]]}

CC(=O)N1C[C@@H]1P(C)C

{"atoms": ["C", "C", "O", "N", "C", "C", "P", "C", "C", "H", "H", "H", "H", "H", "H", "H", "H", "H", "H", "H", "H"],
 "positions": [[0.038, 0.813, 3.143], [-0.085, -0.176, 2.016], [-0.993, -0.971, 1.919], [0.98, -0.166, 1.119], [1.441, 0.993, 0.394], [0.821, -0.179, -0.32], [-0.83, 0.082, -1.071], [-1.358, -1.659, -1.283], [-0.23, 0.422, -2.776], [1.078, 0.998, 3.396], [-0.413, 1.755, 2.828], [-0.508, 0.442, 4.005], [0.842, 1.894, 0.452], [2.513, 1.133, 0.365], [1.492, -0.864, -0.83], [-1.612, -2.066, -0.307], [-0.576, -2.267, -1.74], [-2.242, -1.686, -1.92], [0.239, 1.404, -2.817], [-1.082, 0.428, -3.455], [0.483, -0.33, -3.117]]}